## Geometry and vibrations (calculated, gas phase, Å, at the energy minimum)

### FC(F)(F)[C@@H]1C[C@H]2[C@@H]3CCC[C@H]3CCO[C@@H]2C1, C13H19F3O

36
FC(F)(F)[C@@H]1C[C@H]2[C@@H]3CCC[C@H]3CCO[C@@H]2C1
H -2.88 0.89 2.98
C 0.24 1.08 -3.88
C -1.85 1.14 2.73
H 0.56 -1.77 -0.74
C 1.38 -0.48 -2.27
C 0.10 -0.12 2.00
H 2.08 0.35 -2.26
C 1.00 -0.77 -0.82
H 1.09 -1.76 3.00
H 0.83 0.69 2.05
C 2.13 -1.48 1.17
C -0.79 0.11 0.78
H -1.62 2.07 3.24
F 0.65 2.19 -3.25
C -0.05 0.30 -0.53
H -0.34 -0.88 -3.55
C -1.66 1.29 1.20
H 0.14 -2.22 1.61
H -1.45 1.21 -1.95
H 0.49 1.25 -0.48
H -2.61 1.33 0.66
H 2.37 -2.51 0.89
O 2.13 -0.66 0.01
C 0.83 -1.46 1.98
F -0.91 1.39 -4.51
C 0.05 -0.07 -2.94
H -1.13 2.22 0.98
H -1.43 -0.79 0.69
H 2.95 -1.09 1.77
C -0.92 0.27 -1.78
F 1.15 0.81 -4.83
H -1.43 -0.93 3.26
H -0.40 0.22 4.11
H 1.86 -1.32 -2.76
C -0.89 0.02 3.15
H -1.67 -0.51 -1.70

Frequencies (harmonic, cm-1): 26, 44, 60, 86, 104, 134, 178, 205, 224, 240, 264, 290, 333, 367, 393, 405, 458, 497, 513, 532, 588, 596, 619, 639, 662, 694, 776, 793, 825, 844, 861, 921, 929, 942, 953, 967, 972, 1008, 1015, 1032, 1059, 1068, 1096, 1101, 1124, 1129, 1140, 1151, 1159, 1174, 1186, 1205, 1210, 1214, 1234, 1252, 1276, 1276, 1282, 1286, 1299, 1309, 1312, 1317, 1325, 1329, 1338, 1341, 1350, 1361, 1382, 1399, 1409, 1423, 1427, 1429, 1492, 1495, 1498, 1500, 1508, 1515, 1522, 2968, 2974, 2996, 3009, 3016, 3024, 3032, 3038, 3052, 3058, 3065, 3070, 3086, 3090, 3094, 3097, 3114, 3115, 3133
Zero-point energy: 813 kJ/mol
Entropy at 298.15 K (vibrations below 60 cm^-1 counted as 60): 513.7 J/(mol K)
Rotational constants (GHz): 0.879, 0.274, 0.225

### FC(F)(F)[C@@H]1CC[C@@H](/C=N/c2ccccn2)[C@H]2CNC[C@H]21, C15H18F3N3

39
FC(F)(F)[C@@H]1CC[C@@H](/C=N/c2ccccn2)[C@H]2CNC[C@H]21
H 1.61 2.30 -1.46
C 0.60 -0.88 -0.79
H -3.47 -2.94 -1.69
H -2.13 2.11 0.29
H 2.67 -0.56 0.89
C -0.26 1.44 -2.17
C -1.61 -4.73 0.48
C 2.27 0.41 0.61
H -3.45 -5.15 -0.57
F 2.16 3.45 2.78
H 1.94 1.03 2.65
N 0.27 -1.59 0.22
H -1.29 0.60 0.62
C -0.72 -2.57 -0.01
H 0.19 -1.12 -1.77
C -2.67 -3.21 -1.02
C 1.54 0.28 -0.73
H 0.20 -3.93 1.37
C 0.66 2.24 1.40
H 0.60 0.17 1.92
C 1.37 0.92 1.73
F 0.90 4.59 1.45
F 2.57 3.48 0.66
N -1.48 1.06 -1.44
C -0.63 -3.77 0.69
H -0.42 2.40 -2.68
C 0.02 2.23 0.01
H -0.12 2.41 2.14
H 2.28 0.09 -1.51
C -2.65 -4.44 -0.39
H -1.65 0.07 -1.49
C 1.58 3.43 1.57
H -0.03 0.71 -2.95
H -1.57 -5.68 1.00
C -1.31 1.47 -0.04
H 3.11 1.09 0.47
C 0.84 1.61 -1.12
N -1.72 -2.28 -0.84
H -0.19 3.27 -0.28

Frequencies (harmonic, cm-1): 38, 43, 52, 59, 91, 116, 127, 151, 194, 229, 246, 276, 289, 299, 317, 322, 369, 392, 418, 428, 461, 511, 533, 540, 581, 586, 628, 642, 661, 705, 735, 746, 758, 789, 806, 825, 836, 859, 878, 896, 900, 919, 947, 977, 984, 995, 1003, 1012, 1015, 1028, 1041, 1059, 1064, 1085, 1098, 1116, 1119, 1143, 1155, 1162, 1173, 1198, 1209, 1217, 1230, 1253, 1271, 1277, 1278, 1293, 1311, 1318, 1329, 1333, 1346, 1357, 1372, 1385, 1392, 1401, 1405, 1420, 1438, 1471, 1487, 1491, 1500, 1506, 1522, 1534, 1611, 1642, 1695, 3006, 3024, 3027, 3043, 3046, 3056, 3061, 3068, 3072, 3078, 3086, 3099, 3121, 3177, 3194, 3214, 3219, 3522
Zero-point energy: 844 kJ/mol
Entropy at 298.15 K (vibrations below 60 cm^-1 counted as 60): 558.5 J/(mol K)
Rotational constants (GHz): 0.728, 0.165, 0.153

### FC(F)(F)[C@@H]1CC[C@@H](/C=N\c2ccccn2)[C@@H]2CNC[C@H]21, C15H18F3N3

39
FC(F)(F)[C@@H]1CC[C@@H](/C=N\c2ccccn2)[C@@H]2CNC[C@H]21
N 0.48 -1.62 2.73
F -1.61 3.68 -0.37
C -0.52 1.26 -1.52
C -0.17 -0.22 -1.47
C 1.23 -0.22 -2.08
H 0.11 1.78 -0.78
C 1.03 -1.05 3.80
H -1.92 -0.94 1.38
C -0.00 -2.26 -0.05
H 1.96 1.32 -3.23
C 3.24 -1.69 3.16
H 0.32 -0.26 0.62
C -1.80 -0.58 0.36
H 4.30 -1.72 3.32
H -2.62 0.96 -1.85
H -0.44 -2.85 -0.86
H -0.84 -0.75 -2.15
F -2.28 3.43 -2.40
C -0.34 -0.80 -0.07
C -0.05 1.63 -2.92
H 0.35 -0.57 4.49
H -2.45 -1.19 -0.28
C 1.30 -2.24 1.87
H 0.20 2.68 -3.02
C -2.21 0.88 0.27
F -3.65 3.10 -0.77
H -3.26 0.98 0.55
H -1.63 1.47 0.99
N 0.73 -2.90 0.77
H -0.84 1.41 -3.65
C -1.98 1.47 -1.13
C -2.38 2.92 -1.17
H 2.78 -0.56 4.94
H 3.28 -2.85 1.33
H 1.96 0.07 -1.31
N 1.12 0.77 -3.16
C 2.40 -1.05 4.06
C 2.68 -2.31 2.05
H 1.52 -1.20 -2.47

Frequencies (harmonic, cm-1): 23, 26, 43, 55, 76, 96, 108, 129, 145, 182, 197, 234, 270, 278, 316, 330, 395, 407, 417, 442, 463, 473, 507, 528, 550, 573, 591, 600, 628, 634, 692, 708, 755, 765, 807, 829, 850, 871, 891, 897, 909, 943, 957, 978, 983, 1003, 1006, 1009, 1017, 1054, 1065, 1078, 1098, 1105, 1116, 1131, 1143, 1150, 1157, 1161, 1173, 1176, 1208, 1220, 1225, 1249, 1271, 1277, 1280, 1296, 1304, 1310, 1316, 1330, 1348, 1355, 1367, 1374, 1381, 1397, 1408, 1427, 1436, 1448, 1464, 1494, 1501, 1504, 1522, 1530, 1611, 1639, 1711, 2983, 2993, 3012, 3017, 3027, 3038, 3048, 3058, 3074, 3080, 3102, 3104, 3105, 3173, 3193, 3211, 3218, 3581
Zero-point energy: 840 kJ/mol
Entropy at 298.15 K (vibrations below 60 cm^-1 counted as 60): 574.5 J/(mol K)
Rotational constants (GHz): 0.542, 0.169, 0.151

### FC(F)(F)[C@H]1CC[C@@H](Nc2nnc[nH]2)CC1, C9H13F3N4

29
FC(F)(F)[C@H]1CC[C@@H](Nc2nnc[nH]2)CC1
C -0.06 1.38 0.53
F 4.27 -0.83 0.84
H -0.91 -1.04 -1.56
C 0.85 0.48 1.36
H 0.81 0.08 -2.55
H 0.35 -0.48 1.53
N -1.09 -0.43 -0.78
C 3.09 -0.64 1.45
C 2.17 0.23 0.63
C -4.49 -0.82 -0.12
N -3.28 -1.36 -0.45
F 3.35 -0.10 2.65
H 1.51 1.48 -1.75
H 1.03 0.93 2.33
C -2.44 -0.29 -0.51
H -3.03 -2.33 -0.52
C -0.31 0.82 -0.86
C 1.92 -0.38 -0.75
H 0.42 2.36 0.41
H 2.87 -0.52 -1.27
F 2.57 -1.86 1.67
H -0.88 1.56 -1.44
N -3.08 0.82 -0.25
H -1.01 1.55 1.04
H -5.39 -1.40 0.01
C 1.01 0.52 -1.57
H 1.47 -1.36 -0.62
N -4.40 0.47 0.01
H 2.70 1.18 0.52

Frequencies (harmonic, cm-1): 31, 50, 56, 80, 133, 167, 178, 211, 260, 292, 334, 367, 377, 396, 438, 459, 470, 489, 557, 563, 575, 662, 670, 711, 744, 798, 806, 823, 836, 853, 910, 932, 957, 962, 1007, 1020, 1032, 1056, 1075, 1099, 1102, 1112, 1128, 1176, 1188, 1195, 1235, 1244, 1275, 1297, 1318, 1324, 1339, 1360, 1376, 1383, 1390, 1400, 1404, 1431, 1435, 1488, 1494, 1500, 1509, 1519, 1559, 1622, 3027, 3033, 3036, 3044, 3052, 3058, 3076, 3105, 3109, 3118, 3277, 3556, 3674
Zero-point energy: 612 kJ/mol
Entropy at 298.15 K (vibrations below 60 cm^-1 counted as 60): 493.9 J/(mol K)
Rotational constants (GHz): 1.273, 0.236, 0.230